## Calculated bonds broken and formed (isolated molecules, 298.15 K, bond dissociation enthalpies in kcal/mol, from a machine-learned potential, ±0.5 kcal/mol)

CCCCCCC(C)=O + O → CCCCO + CCC(C)=O; broken C-C in CCCCCCC(C)=O 88.9, O-H in O 118.6; formed C-O in CCCCO 93.9, C-H in CCC(C)=O 101.7; ΔH 207.5 - 195.6 = 11.9 kcal/mol

CCN=CCC=O + BrBr → O=CCBr + CCN=CBr; broken C-C in CCN=CCC=O 82.2, Br-Br in BrBr 46.0; formed C-Br in O=CCBr 61.3, C-Br in CCN=CBr 72.4; ΔH 128.2 - 133.7 = -5.5 kcal/mol

CC(O)COO + C → CC(C)COO + O; broken C-O in CC(O)COO 97.3, C-H in C 104.7; formed C-C in CC(C)COO 89.2, O-H in O 118.6; ΔH 202.0 - 207.8 = -5.8 kcal/mol